## Calculated geometry (gas phase, Å, at the energy minimum)

13
C4H6N2O
H 0.36 2.18 0.98
H -1.74 1.08 -0.72
C -0.14 -0.19 -0.19
C 0.92 -0.89 -0.69
C 0.88 -2.11 0.03
H 1.62 -0.58 -1.44
H -1.10 1.71 1.48
H 1.53 -2.97 -0.04
C -0.69 1.17 -0.44
N -0.11 -2.15 0.88
N -0.60 2.09 0.69
H -0.16 1.60 -1.29
O -0.76 -0.93 0.75

Structure: NCc1ccno1

22
C9H7N3O3
H 1.61 -5.03 1.34
C 0.65 -1.87 1.35
H -0.82 2.02 -2.93
C -0.66 1.71 -1.90
O -1.64 4.70 -0.26
N 1.59 -4.15 1.82
C -0.74 2.26 0.46
C -0.27 0.99 0.76
H 0.43 -1.46 2.32
H -0.96 2.98 1.23
H -0.11 0.71 1.79
N -1.42 3.94 -1.19
O 1.31 -3.25 -0.26
C -0.93 2.60 -0.87
N 0.89 -2.07 -0.90
H 1.15 -4.21 2.73
C -0.19 0.45 -1.59
C 0.01 0.07 -0.26
C 1.16 -3.10 1.06
O -1.59 4.21 -2.37
H 0.02 -0.26 -2.38
C 0.51 -1.27 0.07

Structure: Nc1cc(-c2ccc([N+](=O)[O-])cc2)no1

10
C3H3BrN2O
H -1.36 -0.35 1.22
C -0.07 1.37 0.84
Br -0.54 2.73 1.99
C -0.57 0.12 0.68
H -0.72 -2.06 -0.96
C 0.25 -0.40 -0.37
H 0.74 -1.79 -1.73
N 1.14 0.46 -0.79
N 0.21 -1.69 -0.88
O 0.94 1.61 0.00

Structure: Nc1cc(Br)on1

13
C4H3F3N2O
H -0.84 1.53 -0.18
N 1.42 -0.84 -0.67
O 0.52 -1.41 0.23
C -0.23 0.64 -0.18
H 2.49 0.88 -2.10
N 1.57 1.19 -1.84
C -1.50 -0.91 1.46
H 1.55 2.17 -1.60
F -0.99 -1.24 2.64
C -0.43 -0.51 0.50
C 0.96 0.37 -0.92
F -2.19 -1.96 1.01
F -2.35 0.10 1.64

Structure: Nc1cc(C(F)(F)F)on1

10
C3H3ClN2O
H -0.36 -2.19 -0.97
H 1.15 0.23 -1.47
C 0.43 1.55 0.19
O -0.73 0.07 1.19
H -1.27 -2.16 0.44
C 0.58 0.38 -0.58
C -0.18 -0.51 0.11
N -0.44 -1.85 -0.03
N -0.33 1.42 1.25
Cl 1.15 3.06 -0.13

Structure: Nc1cc(Cl)no1

14
C4H3F3N2O2
C -0.11 -1.33 1.08
F -0.88 2.80 -1.14
F -0.66 1.40 -2.75
C 0.14 0.31 -0.29
O 0.75 1.28 -1.03
C -0.00 2.08 -1.83
F 0.84 2.91 -2.42
H 0.67 -2.47 2.53
O -1.31 -0.96 0.61
C 0.88 -0.56 0.55
H -1.00 -2.59 2.36
N -0.11 -2.41 1.91
N -1.14 0.12 -0.28
H 1.94 -0.60 0.70

Structure: Nc1cc(OC(F)(F)F)no1